Calculated conformers (gas phase, atoms numbered as in the SMILES, hydrogens last, ±0.1 kcal/mol)

O=C(COCc1cc[nH]c1)c1ccnnn1

conformer: shape | ΔE (kcal/mol)
1: O1-C2-C3-O4 -54°; C2-C3-O4-C5 -88°; C3-O4-C5-C6 57°; O4-C5-C6-C7 66°; O1-C2-C11-C12 13° | 0.00
2: O1-C2-C3-O4 135°; C2-C3-O4-C5 -67°; C3-O4-C5-C6 81°; O4-C5-C6-C7 66°; O1-C2-C11-C12 -21° | 0.41
3: O1-C2-C3-O4 0°; C2-C3-O4-C5 -70°; C3-O4-C5-C6 -51°; O4-C5-C6-C7 105°; O1-C2-C11-C12 1° | 1.16
4: O1-C2-C3-O4 23°; C2-C3-O4-C5 89°; C3-O4-C5-C6 -57°; O4-C5-C6-C7 90°; O1-C2-C11-C12 -2° | 1.29
5: O1-C2-C3-O4 2°; C2-C3-O4-C5 -178°; C3-O4-C5-C6 64°; O4-C5-C6-C7 60°; O1-C2-C11-C12 0° | 1.39

N#CC[C@@H]1CCC=C[C@@H]1c1cccs1

1: C2-C3-C4-C5 -177°; C8-C9-C10-C11 138° | 0.00
2: C2-C3-C4-C5 -175°; C8-C9-C10-C11 -39° | 0.90
3: C2-C3-C4-C5 -64°; C8-C9-C10-C11 133° | 0.95
4: C2-C3-C4-C5 -52°; C8-C9-C10-C11 -23° | 1.20
5: C2-C3-C4-C5 48°; C8-C9-C10-C11 139° | 2.31

N#CC[C@@H]1CCC=C[C@H]1c1cccs1

1: C2-C3-C4-C5 63°; C8-C9-C10-C11 -124° | 0.00
2: C2-C3-C4-C5 -62°; C8-C9-C10-C11 -119° | 0.64
3: C2-C3-C4-C5 -54°; C8-C9-C10-C11 25° | 1.44
4: C2-C3-C4-C5 -173°; C8-C9-C10-C11 25° | 1.62
5: C2-C3-C4-C5 -162°; C8-C9-C10-C11 -122° | 2.91

CC[C@@H]1O[C@@]2(O)NCCC[C@]2(C(=O)Nc2nn[nH]n2)[C@@H]1C(=O)OC

1: C1-C2-C3-O4 -174°; O4-C5-O6-H31 -62°; C10-C11-C12-O13 -68°; C11-C12-N14-C15 -180°; C12-N14-C15-N16 -48°; O4 on C5 equatorial; O6 on C5 axial; C12 on C11 axial; C20 on C11 equatorial; hydrogen bond O6-H···O22 1.76 Å; hydrogen bond N14-H···N7 1.86 Å | 0.00
2: C1-C2-C3-O4 54°; O4-C5-O6-H31 -87°; C10-C11-C12-O13 -72°; C11-C12-N14-C15 -177°; C12-N14-C15-N16 166°; O4 on C5 equatorial; O6 on C5 axial; C12 on C11 axial; C20 on C11 equatorial; hydrogen bond O6-H···O22 1.75 Å; hydrogen bond N14-H···N7 1.84 Å | 0.96
3: C1-C2-C3-O4 -63°; O4-C5-O6-H31 -67°; C10-C11-C12-O13 -51°; C11-C12-N14-C15 -178°; C12-N14-C15-N16 154°; hydrogen bond O6-H···O22 1.78 Å; hydrogen bond N14-H···N7 1.99 Å | 3.32
4: C1-C2-C3-O4 -63°; O4-C5-O6-H31 66°; C10-C11-C12-O13 -36°; C11-C12-N14-C15 173°; C12-N14-C15-N16 -167°; O4 on C5 equatorial; O6 on C5 axial; C12 on C11 axial; C20 on C11 equatorial; hydrogen bond N14-H···O4 1.90 Å | 6.32